Proton affinities (computed, gas phase, 298.15 K, from a machine-learned potential, ±0.5 kcal/mol):

**C#Cc1ccc2c(C(C)=O)c[nH]c2c1**

ion formed	atom	proton affinity (kcal/mol)
C#Cc1ccc2c(C(C)=[OH+])c[nH]c2c1	O	217.9

**CC(CCN(C)C)[N+](=O)[O-]**

ion formed	atom	proton affinity (kcal/mol)
CC(CC[NH+](C)C)[N+](=O)[O-]	N	230.1

**CON1CCOC(Cl)C1**

ion formed	atom	proton affinity (kcal/mol)
CO[NH+]1CCOC(Cl)C1	N	214.9
CON1CC[OH+]C(Cl)C1	O	187.3